Electron affinities of radicals (computed, isolated molecules, 298.15 K, machine-learned potential, ±0.5 kcal/mol):

radical: anion, electron affinity (kcal/mol)
N#CC([NH])(CO)c1ccc(Cl)cc1: N#CC([NH-])(CO)c1ccc(Cl)cc1, 60.0
N#CC(N)(C[O])c1ccc(Cl)cc1: N#CC(N)(C[O-])c1ccc(Cl)cc1, 70.2
O=S(=O)([CH]C1CC1)NCS: O=S(=O)([CH-]C1CC1)NCS, 51.1
O=S(=O)(CC1CC1)[N]CS: O=S(=O)(CC1CC1)[N-]CS, 76.4
O=S(=O)(CC1CC1)NC[S]: O=S(=O)(CC1CC1)NC[S-], 69.3
[CH2]S(=O)(=O)N1CCC(Cc2ccccc2)C1: [CH2-]S(=O)(=O)N1CCC(Cc2ccccc2)C1, 52.2
COC(=O)[CH]C(N)CC(C)(C)C: COC(=O)[CH-]C(N)CC(C)(C)C, 40.5
COC(=O)CC([NH])CC(C)(C)C: COC(=O)CC([NH-])CC(C)(C)C, 29.4
CSC(=O)[CH]C(=O)c1ccc(Cl)cc1: CSC(=O)[CH-]C(=O)c1ccc(Cl)cc1, 76.3
[CH2]C(=O)OC1CCC(=O)C(F)C1: [CH2-]C(=O)OC1CCC(=O)C(F)C1, 49.6
CC(=O)OC1C[CH]C(=O)C(F)C1: CC(=O)OC1C[CH-]C(=O)C(F)C1, 49.7
CC(=O)OC1CCC(=O)[C](F)C1: CC(=O)OC1CCC(=O)[C-](F)C1, 42.7
[CH2]C(=O)c1cc2cccc(C#N)c2[nH]1: [CH2-]C(=O)c1cc2cccc(C#N)c2[nH]1, 60.3
CC(=O)C1=Cc2cccc(C#N)c2[N]1: CC(=O)c1cc2cccc(C#N)c2[n-]1, 79.7